Calculated geometry (gas phase, Å, at the energy minimum)

CN(c1cnccc1O)c1cccc(Cc2ncn[nH]2)c1N, C15H16N6O:

Rotational constants (GHz): 0.587, 0.163, 0.152

38
C15H16N6O
C 0.1341 -1.4017 -1.6659
H -2.1282 1.8920 -1.3194
H -0.9249 3.1813 -1.4447
H -0.0298 4.4320 0.2122
N -0.3264 -5.2623 0.5210
C 0.6180 1.7768 2.1950
O 0.4069 0.4555 2.3637
H -1.5503 -2.4593 -2.4680
H 2.0888 4.3938 3.7234
C -0.5576 -0.4234 -0.9324
H 1.9191 1.9001 -0.7115
N -1.8868 -0.5951 -0.5682
C 0.3562 3.8495 1.0381
N 1.0402 4.5331 1.9620
H 0.8956 -4.9450 -1.0936
C 1.5262 3.8343 2.9877
C 2.1164 -0.0053 -1.6907
H -2.1256 3.2084 -0.1316
H -1.9774 -4.8061 1.7232
C 1.4586 -1.1818 -2.0290
H 1.9795 -1.9442 -2.5948
C 1.4302 0.9753 -0.9876
C 0.1175 2.4795 1.0877
C 1.3425 2.4676 3.1516
H -0.1314 0.1324 1.6325
N 0.0738 -4.6332 -0.6089
C -1.3964 -4.5680 0.8503
N -0.6332 1.7633 0.1220
H -2.1845 0.0814 0.1197
C -0.7469 -3.6140 -0.9089
H -2.1437 -1.5422 -0.3127
C 0.1066 0.7749 -0.6124
N -1.7017 -3.5455 0.0043
H 0.0138 -3.1795 -2.8400
C -1.4966 2.5653 -0.7437
H 3.1452 0.1500 -1.9794
C -0.5631 -2.6824 -2.0607
H 1.7351 1.9426 4.0098

CN(C)C(C)(C)CCc1ccccc1, C13H21N:

Rotational constants (GHz): 1.553, 0.318, 0.293

35
C13H21N
C 3.3696 -3.4364 -0.8969
H -3.1341 2.4223 1.4435
H 3.9343 -4.3267 -1.1345
C -0.2988 0.0070 -0.5871
H -2.8654 -0.1068 1.7137
N -1.3182 1.2996 1.2401
H -1.6435 3.3760 1.3054
H 0.9920 0.2164 1.1176
H -0.4068 2.2875 -1.8629
H 2.7672 -0.3130 -2.0682
H 4.0509 -2.3469 -2.6163
H -1.7184 0.2789 3.0002
H -3.0238 -0.0759 -0.5318
C -0.6926 2.4561 -0.8246
C -2.6091 0.8703 -0.8782
H -0.7510 -0.9477 -0.3103
C 1.0929 0.0988 0.0388
H -0.2031 -0.0185 -1.6756
C 1.9127 -1.1209 -0.2758
H -1.2171 -0.7573 1.6722
C -2.0654 2.4573 1.7017
H 0.1833 2.7926 -0.2717
H -1.9917 2.5013 2.7874
H -2.4971 0.8059 -1.9610
H -3.3283 1.6616 -0.6665
C 3.4337 -2.3241 -1.7289
H 1.2474 -2.2123 1.4454
C 2.5769 -3.3932 0.2452
C 2.7095 -1.1780 -1.4189
C -1.8104 0.1174 1.9268
H -1.4326 3.2547 -0.8167
C -1.2496 1.1614 -0.2315
H 1.6052 0.9882 -0.3312
H 2.5250 -4.2517 0.9005
C 1.8564 -2.2441 0.5501

NC[C@@H]1N[C@@H](CCO)C[C@@H]1C=O, C8H16N2O2:

Rotational constants (GHz): 1.624, 0.618, 0.508

28
C8H16N2O2
O -0.4584 0.5287 3.5351
H 2.2270 0.0751 -2.3349
H 2.1164 0.2899 0.0229
H -0.1051 -1.0632 -2.1981
H -0.6253 -1.8371 2.9256
C -1.5191 -1.5290 1.0952
C 1.4768 0.7736 -1.9605
C -0.5531 0.9074 1.1718
C 0.4091 1.6069 0.2117
H -1.6436 -0.0228 -0.4030
C 0.1210 0.5730 2.4739
O -0.1524 -0.6539 -3.0769
C -0.9143 -0.3490 0.3460
H -1.8391 -2.2580 0.3515
H 0.7798 -1.4115 0.2721
H 0.5096 1.0894 -3.8551
C 1.1701 0.4649 -0.4944
H 1.0915 2.2952 0.7108
H -0.5620 1.2874 -2.4764
N 0.3192 -0.7437 -0.3361
H -1.4444 1.4894 1.4055
H -2.4112 -1.1914 1.6271
C 0.2631 0.6826 -2.8753
N -0.5362 -2.1670 1.9753
H 1.2068 0.3685 2.4271
H 1.9077 1.7770 -2.0190
H -0.1648 2.1842 -0.5136
H -0.6690 -3.1667 1.9914

NC[C@@H]1N[C@H](CCO)C[C@@H]1C=O, C8H16N2O2:

Rotational constants (GHz): 1.603, 0.560, 0.482

28
C8H16N2O2
C -0.4511 0.8700 -1.3484
H 1.3995 0.7877 3.4514
O 0.9647 -1.2130 3.1283
H 1.6036 -0.6401 -3.4686
H -1.9157 1.0437 0.2391
H 1.5326 -2.0489 -1.5017
H -0.3536 -1.1102 0.5069
N 0.4556 -0.4939 0.4434
N 0.7139 -1.0601 -3.2317
H -0.0193 1.6501 -1.9731
H -0.8481 1.6031 2.7901
H -1.3499 -0.0425 2.4147
H -0.2245 -2.0087 -1.6434
H 1.6150 0.3301 -1.0548
H -1.7414 0.5322 -3.1433
C -1.5857 0.2229 -2.0998
C 0.5425 0.1031 3.4262
C -0.4890 0.6318 2.4411
H 0.6143 -1.8778 -3.8170
H 0.1190 0.0715 4.4288
O -2.3012 -0.6136 -1.5932
C 0.6858 -1.4343 -1.8191
C 0.6512 -0.1811 -0.9683
H 0.9727 1.4039 1.0831
C -0.9105 1.4093 0.0237
C 0.0640 0.7931 1.0383
H -0.9248 2.4974 0.0617
H 1.1804 -1.2260 2.1856

NC[C@@H]1N[C@H](CCO)C[C@H]1C=O, C8H16N2O2:

Rotational constants (GHz): 1.341, 0.682, 0.502

28
C8H16N2O2
H 0.3206 -1.1072 -2.4706
C 1.2065 -0.2784 0.1147
C 1.3742 -2.7098 -0.6588
H -3.2249 1.8666 0.5953
C -1.9377 0.4273 -0.3586
H 2.2424 -0.3047 -0.2230
H -2.3305 2.4977 -0.7855
C -2.2587 1.8440 0.0932
H 1.6940 -1.0395 2.0401
H -2.7807 0.0350 -0.9335
H -0.4490 2.0852 0.6316
H 1.5278 1.8585 1.7314
O -1.3048 2.3418 1.0103
H -1.8245 -0.2032 0.5270
C -0.6871 0.3452 -1.2306
H -0.8532 0.9528 -2.1224
C -0.3237 -1.0971 -1.5885
H 2.0831 1.0604 3.0260
N 0.5083 0.8663 -0.5269
C 1.2185 -0.1481 1.6263
H 0.8513 -3.6208 -1.0044
H 0.1818 -0.1191 1.9863
H -1.1919 -1.7241 -1.7880
H 1.1276 1.2844 -1.2068
C 0.4763 -1.5430 -0.3545
H -0.2277 -1.8834 0.4133
O 2.5770 -2.7006 -0.5630
N 2.0049 1.0139 2.0195

O=C(N[C@@H]1c2cc3ncncc3cc2C[C@@H]1F)[C@@H]1CCS[C@@H](F)C1, C17H17F2N3OS:

Rotational constants (GHz): 0.362, 0.118, 0.094

41
C17H17F2N3OS
C -0.2119 3.9506 -0.9691
S 0.0513 -4.6999 2.6021
C -0.5522 3.9525 0.4063
C 0.0104 1.5770 0.5787
H 1.9106 0.3692 -1.4796
H 0.8949 -6.0935 0.9158
H -1.4542 3.9142 4.0532
H -1.2065 -1.5634 1.0640
O 1.8679 -1.4383 0.0881
C -0.4441 2.7747 1.1815
H 1.8199 -3.7710 0.5364
F -0.7781 0.6316 -3.3434
C -0.0244 -2.9110 -0.1587
N -1.3359 5.0977 2.3599
C 0.8312 0.4708 -1.6158
H 0.8083 -2.4160 2.3924
H -0.3121 4.8613 -1.5463
H 1.1705 0.5134 -3.7928
H -1.1286 6.0361 0.5496
H -1.8016 -3.2189 1.0338
H 0.0171 2.9634 -3.7035
N -0.7750 2.7716 2.5034
H 1.6760 2.7962 -3.1205
F -0.9319 -5.5658 0.3026
H -0.6669 -1.0019 -1.7282
C -0.8984 -2.6117 1.0791
C 0.6417 2.4889 -2.9495
C 0.8061 -1.6770 -0.4643
H 0.0981 0.6838 1.1822
H -0.6883 -3.1079 -1.0012
C 0.3268 1.6038 -0.7502
C 0.2227 2.7825 -1.5302
N 0.2527 -0.8207 -1.3646
H 1.1830 -4.5299 -0.9197
C 0.9069 -4.1099 0.0480
C 0.5418 0.9712 -3.0332
C -0.1624 -2.9105 2.3744
H -0.7370 -2.5761 3.2357
C -1.1908 3.9082 3.0041
C -1.0195 5.0996 1.0869
C 0.2821 -5.1949 0.8927